**Isomers, calculated (gas phase, 298.15 K)**

**C3H5BO4 (±0.18 kcal/mol)**

isomer	ΔH relative to the lowest isomer listed (kcal/mol)
O=C(O)/C=C\B(O)O	0.0
O=C(O)/C=C/B(O)O	3.1

**C5H7N (±0.16 kcal/mol)**

isomer	ΔH relative to the lowest isomer listed (kcal/mol)
C=C/C=C/C=N	0.0
C=C/C=C\C=N	2.1

**C5H4N2S (±0.4 kcal/mol)**

isomer	ΔH relative to the lowest isomer listed (kcal/mol)
Cc1nc(C#N)cs1	0.0
N#Cc1cscc1N	1.4
N#CCCC(=S)C#N	23.3
C=C[C@@H](C#N)SC#N	31.7
C#Cc1nc(N)cs1	33.9